Computed enthalpies of isomers of C10H8N2OS (gas phase, 298.15 K, ±0.03 eV)

isomer: relative enthalpy (eV)
N#Cc1ccc(C(=S)CC(N)=O)cc1: 0.000
N#Cc1ccc(CC(=S)C(N)=O)cc1: 0.079